**Geometry (computed, gas phase, Å, at the energy minimum)**

**C[C@H]1CCN(Br)C1, C5H10BrN**

17
C5H10BrN
C 1.53 -1.21 -0.39
C 0.59 -0.42 0.51
C 0.60 1.10 0.19
C -0.85 1.44 -0.14
N -1.32 0.16 -0.69
Br -3.21 0.16 -0.84
C -0.88 -0.82 0.31
H 1.52 -2.27 -0.14
H 2.55 -0.84 -0.30
H 1.22 -1.10 -1.43
H 0.87 -0.59 1.55
H 1.24 1.28 -0.68
H 0.97 1.70 1.02
H -0.97 2.23 -0.88
H -1.40 1.72 0.76
H -1.45 -0.72 1.24
H -1.01 -1.83 -0.08

Rotational constants (GHz): 4.567, 0.901, 0.809

**CC(C)N1CC[C@H](C)C1, C8H17N**

26
C8H17N
C 0.21 -1.86 -1.80
C 0.99 -1.23 -0.65
C 1.46 -2.32 0.31
N 0.16 -0.26 0.06
C 0.86 0.43 1.14
C -0.06 1.59 1.49
C -0.87 1.86 0.20
C -2.36 1.67 0.42
C -0.30 0.84 -0.79
H 0.81 -2.64 -2.26
H -0.71 -2.30 -1.42
H -0.04 -1.13 -2.57
H 1.87 -0.72 -1.06
H 2.02 -3.07 -0.24
H 0.60 -2.80 0.77
H 2.10 -1.93 1.09
H 1.84 0.81 0.79
H 1.04 -0.23 1.98
H -0.74 1.31 2.30
H 0.50 2.47 1.83
H -0.69 2.87 -0.16
H -2.56 0.65 0.73
H -2.73 2.34 1.19
H -2.92 1.87 -0.50
H 0.55 1.27 -1.35
H -1.05 0.50 -1.50

Rotational constants (GHz): 2.879, 1.078, 0.890

**C[C@H]1CCN(C2CC2)C1, C8H15N**

24
C8H15N
C 0.95 -2.58 0.41
C 1.42 -1.15 0.62
C 1.87 -0.49 -0.71
C 0.98 0.75 -0.85
N -0.23 0.37 -0.13
C -1.13 1.44 0.10
C -2.58 1.10 0.28
C -2.11 1.77 -0.99
C 0.28 -0.24 1.10
H 1.74 -3.19 -0.02
H 0.10 -2.60 -0.27
H 0.65 -3.03 1.35
H 2.23 -1.14 1.34
H 1.68 -1.17 -1.54
H 2.93 -0.23 -0.72
H 1.46 1.62 -0.37
H 0.75 1.01 -1.88
H -0.74 2.28 0.68
H -2.83 0.06 0.22
H -3.16 1.69 0.98
H -2.37 2.80 -1.15
H -2.06 1.15 -1.87
H 0.67 0.54 1.78
H -0.51 -0.77 1.62

Rotational constants (GHz): 3.344, 1.040, 0.909

**C[C@H]1CCN(C=O)C1, C6H11NO**

19
C6H11NO
C -1.71 -1.05 -1.29
C -0.44 -0.81 -0.50
C 0.60 0.06 -1.22
C 1.53 0.48 -0.10
N 0.63 0.59 1.05
C 0.91 1.23 2.19
O 0.14 1.33 3.13
C -0.66 -0.05 0.80
H -1.50 -1.59 -2.22
H -2.19 -0.10 -1.55
H -2.42 -1.64 -0.72
H 0.03 -1.77 -0.27
H 1.11 -0.46 -2.02
H 0.10 0.94 -1.64
H 2.04 1.43 -0.28
H 2.29 -0.28 0.08
H 1.91 1.67 2.21
H -1.44 0.71 0.70
H -0.93 -0.69 1.64

Rotational constants (GHz): 4.207, 1.379, 1.090

**C[C@H]1CCN(N(C)C)C1, C7H16N2**

25
C7H16N2
C -0.66 0.49 -2.91
C -0.84 -0.19 -1.57
C -0.07 -1.52 -1.43
C 0.44 -1.55 0.02
N -0.24 -0.42 0.65
N 0.34 -0.08 1.90
C 1.53 0.76 1.81
C -0.67 0.56 2.73
C -0.32 0.61 -0.38
H 0.39 0.71 -3.10
H -1.21 1.43 -2.95
H -1.02 -0.14 -3.72
H -1.90 -0.38 -1.39
H -0.71 -2.37 -1.65
H 0.76 -1.55 -2.13
H 1.53 -1.42 0.04
H 0.20 -2.46 0.56
H 1.31 1.78 1.47
H 2.24 0.31 1.12
H 1.99 0.81 2.79
H -0.25 0.73 3.72
H -1.52 -0.11 2.82
H -1.01 1.52 2.33
H 0.66 1.04 -0.63
H -0.99 1.42 -0.08

Rotational constants (GHz): 3.129, 1.002, 0.928

**CC[C@H]1CCN(C#N)C1, C7H12N2**

21
C7H12N2
C 1.78 -0.97 1.84
C 1.70 -0.02 0.65
C 0.26 0.36 0.30
C 0.13 1.31 -0.89
C -1.32 1.17 -1.29
N -1.55 -0.27 -1.09
C -2.78 -0.76 -1.16
N -3.85 -1.20 -1.25
C -0.59 -0.84 -0.13
H 1.27 -1.91 1.63
H 1.32 -0.53 2.72
H 2.82 -1.20 2.08
H 2.26 0.90 0.87
H 2.16 -0.47 -0.23
H -0.21 0.82 1.17
H 0.78 0.99 -1.70
H 0.39 2.34 -0.63
H -1.98 1.76 -0.64
H -1.52 1.44 -2.33
H -1.11 -1.31 0.70
H 0.02 -1.60 -0.62

Rotational constants (GHz): 3.385, 0.950, 0.776